## Conformers, calculated (gas phase, atoms numbered as in the SMILES, hydrogens last, ±0.1 kcal/mol)

### CC(C)[C@@H]1[C@H](/C=N/O)c2ccccc2[C@@H]1N

| conformer | shape | energy above the lowest (kcal/mol) |
| --- | --- | --- |
| 1 | C1-C2-C4-C5 -179°; C4-C5-C6-N7 124°; C6-N7-O8-H27 180°; C14-C15-N16-H33 172° | 0.00 |
| 2 | C1-C2-C4-C5 -172°; C4-C5-C6-N7 -28°; C6-N7-O8-H27 -180°; C14-C15-N16-H33 175°; hydrogen bond N16-H···N7 2.29 Å | 2.62 |
| 3 | C1-C2-C4-C5 -75°; C4-C5-C6-N7 109°; C6-N7-O8-H27 -179°; C14-C15-N16-H33 -65° | 4.35 |
| 4 | C1-C2-C4-C5 55°; C4-C5-C6-N7 128°; C6-N7-O8-H27 180°; C14-C15-N16-H33 168° | 4.80 |
| 5 | C1-C2-C4-C5 67°; C4-C5-C6-N7 113°; C6-N7-O8-H27 -179°; C14-C15-N16-H33 75° | 5.36 |

### CC(C)[C@@H]1[C@@H](S(=O)(=O)c2nnc(F)[nH]2)C[C@@H]2CCN[C@]21NCN

| conformer | shape | energy above the lowest (kcal/mol) |
| --- | --- | --- |
| 1 | C1-C2-C4-C5 -49°; C4-C5-S6-O7 -177°; C5-S6-C9-N10 71°; N19-C20-N21-C22 37°; C20-N21-C22-N23 -81° | 0.00 |
| 2 | C1-C2-C4-C5 -50°; C4-C5-S6-O7 -60°; C5-S6-C9-N10 48°; N19-C20-N21-C22 36°; C20-N21-C22-N23 180° | 0.05 |
| 3 | C1-C2-C4-C5 -102°; C4-C5-S6-O7 170°; C5-S6-C9-N10 67°; N19-C20-N21-C22 48°; C20-N21-C22-N23 -64°; hydrogen bond N19-H···N23 2.18 Å | 1.28 |
| 4 | C1-C2-C4-C5 48°; C4-C5-S6-O7 -54°; C5-S6-C9-N10 60°; N19-C20-N21-C22 32°; C20-N21-C22-N23 -178° | 1.50 |
| 5 | C1-C2-C4-C5 174°; C4-C5-S6-O7 73°; C5-S6-C9-N10 44°; N19-C20-N21-C22 -62°; C20-N21-C22-N23 169° | 2.34 |

### CC(C)[C@@H]1[C@@H](S(=O)(=O)c2nnc(F)[nH]2)C[C@H]2CCN[C@@]21NCN

| conformer | shape | energy above the lowest (kcal/mol) |
| --- | --- | --- |
| 1 | C1-C2-C4-C5 64°; C4-C5-S6-O7 -138°; C5-S6-C9-N10 93°; N19-C20-N21-C22 -65°; C20-N21-C22-N23 -124°; hydrogen bond N14-H···N23 1.81 Å; hydrogen bond N23-H···O8 2.19 Å | 0.00 |
| 2 | C1-C2-C4-C5 65°; C4-C5-S6-O7 72°; C5-S6-C9-N10 49°; N19-C20-N21-C22 -63°; C20-N21-C22-N23 86°; hydrogen bond N19-H···N23 2.21 Å; hydrogen bond N21-H···O7 2.28 Å | 1.86 |
| 3 | C1-C2-C4-C5 -166°; C4-C5-S6-O7 58°; C5-S6-C9-N10 76°; N19-C20-N21-C22 -62°; C20-N21-C22-N23 -171°; hydrogen bond N21-H···O7 2.19 Å | 3.29 |
| 4 | C1-C2-C4-C5 -41°; C4-C5-S6-O7 -170°; C5-S6-C9-N10 78°; N19-C20-N21-C22 -64°; C20-N21-C22-N23 -158° | 4.41 |
| 5 | C1-C2-C4-C5 -168°; C4-C5-S6-O7 72°; C5-S6-C9-N10 49°; N19-C20-N21-C22 -59°; C20-N21-C22-N23 93°; hydrogen bond N21-H···O7 2.26 Å | 4.44 |

### CC(C)[C@@H]1[C@@H](S(=O)(=O)c2nnc(F)[nH]2)C[C@H]2CCN[C@]21NCN

| conformer | shape | energy above the lowest (kcal/mol) |
| --- | --- | --- |
| 1 | C1-C2-C4-C5 -71°; C4-C5-S6-O7 68°; C5-S6-C9-N10 45°; N19-C20-N21-C22 57°; C20-N21-C22-N23 -94°; hydrogen bond N19-H···O7 2.18 Å | 0.00 |
| 2 | C1-C2-C4-C5 -69°; C4-C5-S6-O7 -63°; C5-S6-C9-N10 -81°; N19-C20-N21-C22 35°; C20-N21-C22-N23 64° | 1.75 |
| 3 | C1-C2-C4-C5 -70°; C4-C5-S6-O7 178°; C5-S6-C9-N10 -71°; N19-C20-N21-C22 36°; C20-N21-C22-N23 74°; hydrogen bond N19-H···O8 2.05 Å | 1.86 |
| 4 | C1-C2-C4-C5 -71°; C4-C5-S6-O7 172°; C5-S6-C9-N10 66°; N19-C20-N21-C22 45°; C20-N21-C22-N23 170°; hydrogen bond N19-H···N10 2.25 Å | 2.54 |
| 5 | C1-C2-C4-C5 67°; C4-C5-S6-O7 -61°; C5-S6-C9-N10 -9°; N19-C20-N21-C22 15°; C20-N21-C22-N23 68°; hydrogen bond N19-H···O8 2.17 Å | 4.96 |

### CC(C)[C@@H]1[C@@H]2[C@@H](C#N)C[C@@H]2N1/C=N\OP(C)C

| conformer | shape | energy above the lowest (kcal/mol) |
| --- | --- | --- |
| 1 | C1-C2-C4-C5 175°; C10-N11-C12-N13 -43°; C12-N13-O14-P15 -179°; N13-O14-P15-C16 51° | 0.00 |
| 2 | C1-C2-C4-C5 174°; C10-N11-C12-N13 -45°; C12-N13-O14-P15 178°; N13-O14-P15-C16 -179° | 1.48 |
| 3 | C1-C2-C4-C5 -66°; C10-N11-C12-N13 -40°; C12-N13-O14-P15 179°; N13-O14-P15-C16 50° | 3.00 |

### CC(C)[C@@H]1[C@@H]2C[C@@H](NO)N[C@@H]21

| conformer | shape | energy above the lowest (kcal/mol) |
| --- | --- | --- |
| 1 | C1-C2-C4-C5 -82°; C6-C7-N8-O9 168°; C7-N8-O9-H25 -43°; hydrogen bond O9-H···N10 2.09 Å | 0.00 |
| 2 | C1-C2-C4-C5 -81°; C6-C7-N8-O9 165°; C7-N8-O9-H25 122° | 1.34 |
| 3 | C1-C2-C4-C5 -82°; C6-C7-N8-O9 49°; C7-N8-O9-H25 94° | 2.40 |
| 4 | C1-C2-C4-C5 -81°; C6-C7-N8-O9 -177°; C7-N8-O9-H25 -132° | 2.56 |
| 5 | C1-C2-C4-C5 -87°; C6-C7-N8-O9 71°; C7-N8-O9-H25 -124°; hydrogen bond N10-H···O9 2.23 Å | 3.44 |